Bond dissociation enthalpies, computed (isolated molecules, 298.15 K, some bonds left out, ±1.9 kJ/mol):

**OC1CCCCO1**

| bond | radicals formed | bond dissociation enthalpy (kJ/mol) |
| --- | --- | --- |
| O-H | [O]C1CCCCO1 + [H] (hydrogen atom) | 443 |
| C-H | OC1[CH]CCCO1 + [H] (hydrogen atom) | 423 |
| C-H | OC1CC[CH]CO1 + [H] (hydrogen atom) | 419 |
| C-H | OC1C[CH]CCO1 + [H] (hydrogen atom) | 417 |
| C-O | [OH] (hydroxyl radical) + [CH]1CCCCO1 | 417 |
| C-H | OC1CCC[CH]O1 + [H] (hydrogen atom) | 405 |
| C-H | O[C]1CCCCO1 + [H] (hydrogen atom) | 394 |

**SC1CCCC(Br)O1**

| bond | radicals formed | bond dissociation enthalpy (kJ/mol) |
| --- | --- | --- |
| C-H | SC1[CH]CCC(Br)O1 + [H] (hydrogen atom) | 420 |
| C-H | SC1C[CH]CC(Br)O1 + [H] (hydrogen atom) | 417 |
| C-H | SC1CCC[C](Br)O1 + [H] (hydrogen atom) | 412 |
| C-H | S[C]1CCCC(Br)O1 + [H] (hydrogen atom) | 391 |
| S-H | [S]C1CCCC(Br)O1 + [H] (hydrogen atom) | 367 |
| C-S | [SH] (sulfanyl radical) + BrC1CCC[CH]O1 | 306 |
| C-Br | SC1CCC[CH]O1 + [Br] (bromine atom) | 296 |